Conformers (calculated, isolated molecules, atoms numbered as in the SMILES, hydrogens last, from a machine-learned potential, ±0.4 kJ/mol)

COC(=O)CN(C)[C@]1(C)C[C@]1(F)SCO

conformer: shape | relative energy (kJ/mol)
- 1: C1-O2-C3-O4 0°; O2-C3-C5-N6 -32°; C3-C5-N6-C7 -69°; C5-N6-C8-C9 63°; C10-C11-S13-C14 3°; hydrogen bond O15-H···N6 2.12 Å | 0.0
- 2: C1-O2-C3-O4 -4°; O2-C3-C5-N6 -102°; C3-C5-N6-C7 176°; C5-N6-C8-C9 -51°; C10-C11-S13-C14 -2°; hydrogen bond O15-H···N6 1.89 Å | 6.6
- 3: C1-O2-C3-O4 1°; O2-C3-C5-N6 -173°; C3-C5-N6-C7 78°; C5-N6-C8-C9 -63°; C10-C11-S13-C14 -7° | 8.8
- 4: C1-O2-C3-O4 3°; O2-C3-C5-N6 102°; C3-C5-N6-C7 77°; C5-N6-C8-C9 -60°; C10-C11-S13-C14 79° | 11.6
- 5: C1-O2-C3-O4 -3°; O2-C3-C5-N6 -92°; C3-C5-N6-C7 175°; C5-N6-C8-C9 -48°; C10-C11-S13-C14 81° | 14.0

COC(=O)CN(C)[C@]1(C)C[C@@]1(F)SCO

- 1: C1-O2-C3-O4 2°; O2-C3-C5-N6 71°; C3-C5-N6-C7 -74°; C5-N6-C8-C9 -79°; C10-C11-S13-C14 157°; hydrogen bond O15-H···O4 1.88 Å | 0.0
- 2: C1-O2-C3-O4 -1°; O2-C3-C5-N6 -114°; C3-C5-N6-C7 -67°; C5-N6-C8-C9 -75°; C10-C11-S13-C14 160° | 3.6
- 3: C1-O2-C3-O4 0°; O2-C3-C5-N6 -123°; C3-C5-N6-C7 -67°; C5-N6-C8-C9 -71°; C10-C11-S13-C14 156° | 9.6
- 4: C1-O2-C3-O4 0°; O2-C3-C5-N6 -178°; C3-C5-N6-C7 59°; C5-N6-C8-C9 75°; C10-C11-S13-C14 -60° | 16.3
- 5: C1-O2-C3-O4 -175°; O2-C3-C5-N6 -75°; C3-C5-N6-C7 164°; C5-N6-C8-C9 -59°; C10-C11-S13-C14 156°; hydrogen bond O15-H···O4 1.85 Å | 19.1

CS[C@H](OC(=O)O)[C@H](S)/C=C/[C@@]1(N)CC[C@@H]1S(N)(=O)=O

- 1: C1-S2-C3-O4 -130°; S2-C3-O4-C5 142°; C3-O4-C5-O6 -9°; O4-C5-O7-H25 -171°; S2-C3-C8-S9 -63°; hydrogen bond O7-H···O20 1.88 Å; hydrogen bond N18-H···O6 1.88 Å; hydrogen bond N18-H···N13 2.12 Å | 0.0
- 2: C1-S2-C3-O4 -78°; S2-C3-O4-C5 103°; C3-O4-C5-O6 -3°; O4-C5-O7-H25 180°; S2-C3-C8-S9 -176°; hydrogen bond N18-H···N13 2.30 Å | 17.7
- 3: C1-S2-C3-O4 47°; S2-C3-O4-C5 90°; C3-O4-C5-O6 6°; O4-C5-O7-H25 -178°; S2-C3-C8-S9 -171°; hydrogen bond N18-H···N13 2.24 Å | 18.7
- 4: C1-S2-C3-O4 -71°; S2-C3-O4-C5 124°; C3-O4-C5-O6 -3°; O4-C5-O7-H25 179°; S2-C3-C8-S9 -72° | 19.3
- 5: C1-S2-C3-O4 69°; S2-C3-O4-C5 135°; C3-O4-C5-O6 -18°; O4-C5-O7-H25 -167°; S2-C3-C8-S9 -58°; hydrogen bond O7-H···O19 1.96 Å; hydrogen bond N13-H···O6 2.19 Å | 21.9

CS[C@H](OC(=O)O)[C@@H](S)/C=C/[C@]1(N)CC[C@H]1S(N)(=O)=O

- 1: C1-S2-C3-O4 -76°; S2-C3-O4-C5 138°; C3-O4-C5-O6 -20°; O4-C5-O7-H25 -166°; S2-C3-C8-S9 46°; hydrogen bond O7-H···O19 1.86 Å | 0.0
- 2: C1-S2-C3-O4 -61°; S2-C3-O4-C5 120°; C3-O4-C5-O6 -4°; O4-C5-O7-H25 180°; S2-C3-C8-S9 -179°; hydrogen bond N18-H···N13 2.26 Å | 1.4
- 3: C1-S2-C3-O4 48°; S2-C3-O4-C5 129°; C3-O4-C5-O6 -2°; O4-C5-O7-H25 179°; S2-C3-C8-S9 68°; hydrogen bond N13-H···O20 2.28 Å; hydrogen bond N18-H···N13 2.28 Å | 7.7
- 4: C1-S2-C3-O4 50°; S2-C3-O4-C5 148°; C3-O4-C5-O6 0°; O4-C5-O7-H25 0°; S2-C3-C8-S9 -64° | 8.4
- 5: C1-S2-C3-O4 77°; S2-C3-O4-C5 81°; C3-O4-C5-O6 4°; O4-C5-O7-H25 -179°; S2-C3-C8-S9 -172° | 11.8